Enthalpies of homolysis (calculated, gas phase, 298.15 K, ±0.5 kcal/mol)

**[SiH3]CCBr**

bond,radicals formed,enthalpy of homolysis (kcal/mol)
C-Si,[SiH3] + [CH2]CBr,83.6
C-C,[CH2][SiH3] + [CH2]Br,86.9
C-Br,[CH2]C[SiH3] + [Br] (bromine atom),68.9
Si-H,[SiH2]CCBr + [H] (hydrogen atom),92.2
C-H,[SiH3][CH]CBr + [H] (hydrogen atom),96.4
C-H,[SiH3]C[CH]Br + [H] (hydrogen atom),97.1

**[SiH3]CCCCl**

bond,radicals formed,enthalpy of homolysis (kcal/mol)
C-Si,[SiH3] + [CH2]CCCl,85.9
C-C,[CH2][SiH3] + [CH2]CCl,86.3
C-C,[CH2]C[SiH3] + [CH2]Cl,86.4
C-Cl,[CH2]CC[SiH3] + [Cl] (chlorine atom),85.3
Si-H,[SiH2]CCCCl + [H] (hydrogen atom),92.6
C-H,[SiH3][CH]CCCl + [H] (hydrogen atom),98.0
C-H,[SiH3]C[CH]CCl + [H] (hydrogen atom),96.0
C-H,[SiH3]CC[CH]Cl + [H] (hydrogen atom),97.7

**[SiH3]CCc1ccccc1**

bond,radicals formed,enthalpy of homolysis (kcal/mol)
C-Si,[SiH3] + [CH2]Cc1ccccc1,85.9
C-C,[CH2][SiH3] + [CH2]c1ccccc1 (benzyl radical),74.3
C-C,[CH2]C[SiH3] + [c]1ccccc1 (phenyl radical),100.2
Si-H,[SiH2]CCc1ccccc1 + [H] (hydrogen atom),92.5
C-H,[SiH3][CH]Cc1ccccc1 + [H] (hydrogen atom),97.3
C-H,[SiH3]C[CH]c1ccccc1 + [H] (hydrogen atom),85.6
C-H,[SiH3]CCc1[c]cccc1 + [H] (hydrogen atom),112.5
C-H,[SiH3]CCc1c[c]ccc1 + [H] (hydrogen atom),112.5
C-H,[SiH3]CCc1cc[c]cc1 + [H] (hydrogen atom),112.9

**c1ccc(CCCCc2ccccc2)cc1**

bond,radicals formed,enthalpy of homolysis (kcal/mol)
C-C,[c]1ccccc1 (phenyl radical) + [CH2]CCCc1ccccc1,102.8
C-C,[CH2]c1ccccc1 (benzyl radical) + [CH2]CCc1ccccc1,77.6
C-C,[CH2]Cc1ccccc1 + [CH2]Cc1ccccc1,90.4
C-H,[c]1ccc(CCCCc2ccccc2)cc1 + [H] (hydrogen atom),112.8
C-H,[c]1cccc(CCCCc2ccccc2)c1 + [H] (hydrogen atom),112.4
C-H,[c]1ccccc1CCCCc1ccccc1 + [H] (hydrogen atom),112.5
C-H,[CH](CCCc1ccccc1)c1ccccc1 + [H] (hydrogen atom),88.1
C-H,[CH](CCc1ccccc1)Cc1ccccc1 + [H] (hydrogen atom),98.0

**c1ccc(CCc2ccccc2)cc1**

bond,radicals formed,enthalpy of homolysis (kcal/mol)
C-C,[c]1ccccc1 (phenyl radical) + [CH2]Cc1ccccc1,104.0
C-C,[CH2]c1ccccc1 (benzyl radical) + [CH2]c1ccccc1 (benzyl radical),66.2
C-H,[c]1ccc(CCc2ccccc2)cc1 + [H] (hydrogen atom),112.8
C-H,[c]1cccc(CCc2ccccc2)c1 + [H] (hydrogen atom),112.5
C-H,[c]1ccccc1CCc1ccccc1 + [H] (hydrogen atom),112.4
C-H,[CH](Cc1ccccc1)c1ccccc1 + [H] (hydrogen atom),89.4

**c1coc(CCC2CC2)c1**

bond,radicals formed,enthalpy of homolysis (kcal/mol)
C-C,[c]1ccco1 + [CH2]CC1CC1,112.7
C-C,[CH2]c1ccco1 + [CH2]C1CC1,72.0
C-C,[CH2]Cc1ccco1 + [CH]1CC1,99.6
C-H,[c]1coc(CCC2CC2)c1 + [H] (hydrogen atom),119.6
C-H,[c]1ccc(CCC2CC2)o1 + [H] (hydrogen atom),119.6
C-H,[CH](CC1CC1)c1ccco1 + [H] (hydrogen atom),85.5
C-H,[CH](Cc1ccco1)C1CC1 + [H] (hydrogen atom),98.1
C-H,c1coc(CC[C]2CC2)c1 + [H] (hydrogen atom),106.2
C-H,[CH]1CC1CCc1ccco1 + [H] (hydrogen atom),108.7
C-H,[c]1ccoc1CCC1CC1 + [H] (hydrogen atom),119.9

**c1csc(CCc2ccncc2)c1**

bond,radicals formed,enthalpy of homolysis (kcal/mol)
C-C,[c]1cccs1 + [CH2]Cc1ccncc1,109.3
C-C,[CH2]c1cccs1 + [CH2]c1ccncc1,64.7
C-C,[CH2]Cc1cccs1 + [c]1ccncc1,103.9
C-H,[c]1csc(CCc2ccncc2)c1 + [H] (hydrogen atom),115.4
C-H,[c]1ccc(CCc2ccncc2)s1 + [H] (hydrogen atom),117.6
C-H,[CH](Cc1ccncc1)c1cccs1 + [H] (hydrogen atom),86.7
C-H,[CH](Cc1cccs1)c1ccncc1 + [H] (hydrogen atom),90.0
C-H,[c]1cnccc1CCc1cccs1 + [H] (hydrogen atom),112.9
C-H,[c]1cc(CCc2cccs2)ccn1 + [H] (hydrogen atom),107.2
C-H,[c]1ccsc1CCc1ccncc1 + [H] (hydrogen atom),115.7

**C#CCC(CF)=NC**

bond,radicals formed,enthalpy of homolysis (kcal/mol)
C-C,[C]#C + [CH2]C(CF)=NC,112.7
C-C,C#C[CH2] + CN=[C]CF,75.7
C-C,C#CC[C]=NC + [CH2]F,88.2
C-F,C#CCC([CH2])=NC + [F] (fluorine atom),100.0
C-N,C#CCC(=[N])CF + [CH3] (methyl radical),73.6
C-H,[C]#CCC(CF)=NC + [H] (hydrogen atom),133.6
C-H,C#C[CH]C(CF)=NC + [H] (hydrogen atom),82.4
C-H,C#CCC([CH]F)=NC + [H] (hydrogen atom),88.1
C-H,C#CCC(CF)=N[CH2] + [H] (hydrogen atom),87.4